**Conformers, calculated (isolated molecules, atoms numbered as in the SMILES, hydrogens last, ±0.1 kcal/mol)**

CC(=O)/C=C/C=C/C=C\CCl

conformer	shape	relative energy (kcal/mol)
1	C1-C2-C4-C5 0°; C4-C5-C6-C7 -180°; C6-C7-C8-C9 -179°; C8-C9-C10-Cl11 -114°	0.00
2	C1-C2-C4-C5 -179°; C4-C5-C6-C7 -180°; C6-C7-C8-C9 -179°; C8-C9-C10-Cl11 -112°	0.22
3	C1-C2-C4-C5 0°; C4-C5-C6-C7 -179°; C6-C7-C8-C9 40°; C8-C9-C10-Cl11 133°	3.01
4	C1-C2-C4-C5 0°; C4-C5-C6-C7 -22°; C6-C7-C8-C9 180°; C8-C9-C10-Cl11 -110°	3.14
5	C1-C2-C4-C5 179°; C4-C5-C6-C7 178°; C6-C7-C8-C9 -41°; C8-C9-C10-Cl11 -133°	3.23

CC(=O)/C=C/C=C\C=C/CCl

conformer	shape	relative energy (kcal/mol)
1	C1-C2-C4-C5 0°; C4-C5-C6-C7 179°; C6-C7-C8-C9 -178°; C8-C9-C10-Cl11 -115°	0.00
2	C1-C2-C4-C5 179°; C4-C5-C6-C7 -180°; C6-C7-C8-C9 178°; C8-C9-C10-Cl11 114°	0.05
3	C1-C2-C4-C5 1°; C4-C5-C6-C7 -178°; C6-C7-C8-C9 58°; C8-C9-C10-Cl11 -123°	0.83
4	C1-C2-C4-C5 -176°; C4-C5-C6-C7 174°; C6-C7-C8-C9 -51°; C8-C9-C10-Cl11 -128°	1.63

CC(=O)/C=C/C=C/C=C/CF

conformer	shape	relative energy (kcal/mol)
1	C1-C2-C4-C5 0°; C4-C5-C6-C7 -180°; C6-C7-C8-C9 180°; C8-C9-C10-F11 0°	0.00
2	C1-C2-C4-C5 -178°; C4-C5-C6-C7 -179°; C6-C7-C8-C9 -179°; C8-C9-C10-F11 1°	0.18
3	C1-C2-C4-C5 1°; C4-C5-C6-C7 -179°; C6-C7-C8-C9 28°; C8-C9-C10-F11 0°	3.05
4	C1-C2-C4-C5 1°; C4-C5-C6-C7 -23°; C6-C7-C8-C9 179°; C8-C9-C10-F11 121°	3.24
5	C1-C2-C4-C5 -179°; C4-C5-C6-C7 -179°; C6-C7-C8-C9 -23°; C8-C9-C10-F11 124°	3.29

CC(=O)/C=C/C=C/C=C\CF

conformer	shape	relative energy (kcal/mol)
1	C1-C2-C4-C5 0°; C4-C5-C6-C7 -180°; C6-C7-C8-C9 178°; C8-C9-C10-F11 130°	0.00
2	C1-C2-C4-C5 -179°; C4-C5-C6-C7 -180°; C6-C7-C8-C9 -179°; C8-C9-C10-F11 -129°	0.19
3	C1-C2-C4-C5 0°; C4-C5-C6-C7 179°; C6-C7-C8-C9 -35°; C8-C9-C10-F11 -145°	2.32
4	C1-C2-C4-C5 1°; C4-C5-C6-C7 -23°; C6-C7-C8-C9 -179°; C8-C9-C10-F11 -126°	3.11
5	C1-C2-C4-C5 0°; C4-C5-C6-C7 -19°; C6-C7-C8-C9 -179°; C8-C9-C10-F11 -1°	3.73

CC(=O)/C=C/C=C/C=C/Cc1ccccc1

conformer	shape	relative energy (kcal/mol)
1	C1-C2-C4-C5 1°; C4-C5-C6-C7 180°; C6-C7-C8-C9 -179°; C8-C9-C10-C11 1°; C9-C10-C11-C12 -89°	0.00
2	C1-C2-C4-C5 0°; C4-C5-C6-C7 -179°; C6-C7-C8-C9 -179°; C8-C9-C10-C11 -118°; C9-C10-C11-C12 -122°	0.24
3	C1-C2-C4-C5 0°; C4-C5-C6-C7 180°; C6-C7-C8-C9 179°; C8-C9-C10-C11 -120°; C9-C10-C11-C12 76°	0.34
4	C1-C2-C4-C5 179°; C4-C5-C6-C7 179°; C6-C7-C8-C9 178°; C8-C9-C10-C11 -123°; C9-C10-C11-C12 59°	0.56

CC(=O)/C=C/C=C\C=C/Cc1ccccc1

conformer	shape	relative energy (kcal/mol)
1	C1-C2-C4-C5 0°; C4-C5-C6-C7 180°; C6-C7-C8-C9 -179°; C8-C9-C10-C11 -116°; C9-C10-C11-C12 -104°	0.00
2	C1-C2-C4-C5 -179°; C4-C5-C6-C7 179°; C6-C7-C8-C9 180°; C8-C9-C10-C11 -114°; C9-C10-C11-C12 -129°	0.08
3	C1-C2-C4-C5 1°; C4-C5-C6-C7 -179°; C6-C7-C8-C9 179°; C8-C9-C10-C11 -66°; C9-C10-C11-C12 -37°	1.10
4	C1-C2-C4-C5 -179°; C4-C5-C6-C7 -179°; C6-C7-C8-C9 179°; C8-C9-C10-C11 -72°; C9-C10-C11-C12 -28°	1.24
5	C1-C2-C4-C5 -179°; C4-C5-C6-C7 -179°; C6-C7-C8-C9 180°; C8-C9-C10-C11 -87°; C9-C10-C11-C12 123°	1.29